Calculated conformers of COC(Cc1ccc(F)cc1)(OC)[N+](=O)[O-] (gas phase, atoms numbered as in the SMILES, hydrogens last, ±0.1 kcal/mol)

conformer	shape	energy above the lowest (kcal/mol)
1	C1-O2-C3-C4 -167°; O2-C3-C4-C5 -57°; C3-C4-C5-C6 84°; O2-C3-O12-C13 -160°; O2-C3-N14-O15 -3°	0.00
2	C1-O2-C3-C4 -175°; O2-C3-C4-C5 74°; C3-C4-C5-C6 121°; O2-C3-O12-C13 -174°; O2-C3-N14-O15 -104°	0.04
3	C1-O2-C3-C4 -173°; O2-C3-C4-C5 170°; C3-C4-C5-C6 80°; O2-C3-O12-C13 56°; O2-C3-N14-O15 -56°	0.70
4	C1-O2-C3-C4 -53°; O2-C3-C4-C5 64°; C3-C4-C5-C6 74°; O2-C3-O12-C13 -50°; O2-C3-N14-O15 0°	1.55